Computed bonds broken and formed (gas phase, 298.15 K, bond dissociation enthalpies in kJ/mol, ±3 kJ/mol):

ClCCc1cccc(Cc2ccccc2)c1 + F (hydrogen fluoride) -> FCCCl + c1ccc(Cc2ccccc2)cc1 (benzylbenzene): ΔH 64.4 kJ/mol
  broken: C-C in ClCCc1cccc(Cc2ccccc2)c1 429.8, F-H in F (hydrogen fluoride) 570.3
  formed: C-F in FCCCl 465.4, C-H in c1ccc(Cc2ccccc2)cc1 (benzylbenzene) 470.3